## Tautomeric equilibria, calculated (isolated molecules, 298.15 K, from a machine-learned potential, ±1.7 kJ/mol)

| tautomer A | tautomer B | ΔH (A to B) (kJ/mol) | ΔG (A to B) (kJ/mol) |
| --- | --- | --- | --- |
| CCOC(O)=CC(C)C | CCOC(=O)CC(C)C | -107.6 | -106.5 |
| C=C(O)OC(C)(OC)OC | COC(C)(OC)OC(C)=O | -93.9 | -98.4 |
| C=Cc1cccc(CC=C(O)O)c1 | C=Cc1cccc(CCC(=O)O)c1 | -106.2 | -105.0 |
| C=C(O)CC1CO1 | (2-oxopropyl)oxirane, CC(=O)CC1CO1 | -39.4 | -44.2 |
| CC(O)=CC1CO1 | (2-oxopropyl)oxirane, CC(=O)CC1CO1 | -23.5 | -26.2 |